# Conformers (calculated, isolated molecules, atoms numbered as in the SMILES, hydrogens last, machine-learned potential, ±0.1 kcal/mol)

## COC(=O)c1nc(Cc2ccccc2)cs1

conformer: shape, ΔE (kcal/mol)
1: C1-O2-C3-O4 0°; O2-C3-C5-N6 1°; N6-C7-C8-C9 173°; C7-C8-C9-C10 -84°, 0.00
2: C1-O2-C3-O4 0°; O2-C3-C5-N6 0°; N6-C7-C8-C9 74°; C7-C8-C9-C10 -70°, 0.66
3: C1-O2-C3-O4 0°; O2-C3-C5-N6 1°; N6-C7-C8-C9 -77°; C7-C8-C9-C10 65°, 0.67
4: C1-O2-C3-O4 0°; O2-C3-C5-N6 -1°; N6-C7-C8-C9 -72°; C7-C8-C9-C10 -103°, 0.69
5: C1-O2-C3-O4 0°; O2-C3-C5-N6 0°; N6-C7-C8-C9 -67°; C7-C8-C9-C10 123°, 1.13

## COC(=O)c1nc(N(C)C)cs1

1: C1-O2-C3-O4 0°; O2-C3-C5-N6 -2°; N6-C7-N8-C9 172°, 0.00
2: C1-O2-C3-O4 0°; O2-C3-C5-N6 177°; N6-C7-N8-C9 33°, 0.61
3: C1-O2-C3-O4 -171°; O2-C3-C5-N6 11°; N6-C7-N8-C9 173°, 6.98